# Bond dissociation enthalpy by substituent, calculated (isolated molecules, 298.15 K, machine-learned potential, ±0.02 eV)

substituent: molecule | product | bond dissociation enthalpy (eV)
- ethynyl: C#CCC(CN)c1ccc([N+](=O)[O-])cc1 | C#C[CH2] + NC[CH]c1ccc([N+](=O)[O-])cc1 | 2.874
- amino: NCC(CN)c1ccc([N+](=O)[O-])cc1 | [CH2]N + NC[CH]c1ccc([N+](=O)[O-])cc1 | 3.042
- cyano: N#CCC(CN)c1ccc([N+](=O)[O-])cc1 | [CH2]C#N + NC[CH]c1ccc([N+](=O)[O-])cc1 | 3.071
- formyl: NCC(CC=O)c1ccc([N+](=O)[O-])cc1 | NC[CH]c1ccc([N+](=O)[O-])cc1 + [CH2]C=O | 3.072
- tert-butyl: CC(C)(C)CC(CN)c1ccc([N+](=O)[O-])cc1 | [CH2]C(C)(C)C + NC[CH]c1ccc([N+](=O)[O-])cc1 | 3.311
- aminomethyl: NCCC(CN)c1ccc([N+](=O)[O-])cc1 | [CH2]CN + NC[CH]c1ccc([N+](=O)[O-])cc1 | 3.359
- H: CC(CN)c1ccc([N+](=O)[O-])cc1 | [CH3] + NC[CH]c1ccc([N+](=O)[O-])cc1 | 3.368

- ethyl: CCc1ncco1 | CCc1n[c]co1 + [H] | 5.143
- cyclopropyl: c1coc(C2CC2)n1 | [c]1coc(C2CC2)n1 + [H] | 5.150
- tert-butyl: CC(C)(C)c1ncco1 | CC(C)(C)c1n[c]co1 + [H] | 5.152
- phenyl: c1ccc(-c2ncco2)cc1 | [c]1coc(-c2ccccc2)n1 + [H] | 5.155
- methyl: Cc1ncco1 | Cc1n[c]co1 + [H] | 5.159
- methylthio: CSc1ncco1 | CSc1n[c]co1 + [H] | 5.159
- aminomethyl: NCc1ncco1 | NCc1n[c]co1 + [H] | 5.160
- benzyl: c1ccc(Cc2ncco2)cc1 | [c]1coc(Cc2ccccc2)n1 + [H] | 5.160
- H: c1cocn1 | [c]1cocn1 + [H] | 5.168
- methoxycarbonyl: COC(=O)c1ncco1 | COC(=O)c1n[c]co1 + [H] | 5.170
- acetamido: CC(=O)Nc1ncco1 | CC(=O)Nc1n[c]co1 + [H] | 5.174
- hydroxy: Oc1ncco1 | Oc1n[c]co1 + [H] | 5.174
- acetoxy: CC(=O)Oc1ncco1 | CC(=O)Oc1n[c]co1 + [H] | 5.178
- formyl: O=Cc1ncco1 | O=Cc1n[c]co1 + [H] | 5.178
- chloro: Clc1ncco1 | Clc1n[c]co1 + [H] | 5.182
- hydroxymethyl: OCc1ncco1 | OCc1n[c]co1 + [H] | 5.184
- methylsulfonyl: CS(=O)(=O)c1ncco1 | CS(=O)(=O)c1n[c]co1 + [H] | 5.201
- trifluoromethyl: FC(F)(F)c1ncco1 | FC(F)(F)c1n[c]co1 + [H] | 5.201
- carboxy: O=C(O)c1ncco1 | O=C(O)c1n[c]co1 + [H] | 5.206
- nitro: O=[N+]([O-])c1ncco1 | O=[N+]([O-])c1n[c]co1 + [H] | 5.207

- H: CC(=O)Nc1cccc(-c2ccccc2)c1 | C[C]=O + [NH]c1cccc(-c2ccccc2)c1 | 3.608
- methyl: CCC(=O)Nc1cccc(-c2ccccc2)c1 | CC[C]=O + [NH]c1cccc(-c2ccccc2)c1 | 3.610
- ethyl: CCCC(=O)Nc1cccc(-c2ccccc2)c1 | CCC[C]=O + [NH]c1cccc(-c2ccccc2)c1 | 3.630
- vinyl: C=CCC(=O)Nc1cccc(-c2ccccc2)c1 | C=CC[C]=O + [NH]c1cccc(-c2ccccc2)c1 | 3.673
- bromo: O=C(CBr)Nc1cccc(-c2ccccc2)c1 | O=[C]CBr + [NH]c1cccc(-c2ccccc2)c1 | 3.674
- hydroxymethyl: O=C(CCO)Nc1cccc(-c2ccccc2)c1 | O=[C]CCO + [NH]c1cccc(-c2ccccc2)c1 | 3.693
- mercapto: O=C(CS)Nc1cccc(-c2ccccc2)c1 | O=[C]CS + [NH]c1cccc(-c2ccccc2)c1 | 3.703
- amino: NCC(=O)Nc1cccc(-c2ccccc2)c1 | NC[C]=O + [NH]c1cccc(-c2ccccc2)c1 | 3.710
- chloro: O=C(CCl)Nc1cccc(-c2ccccc2)c1 | O=[C]CCl + [NH]c1cccc(-c2ccccc2)c1 | 3.723
- hydroxy: O=C(CO)Nc1cccc(-c2ccccc2)c1 | O=[C]CO + [NH]c1cccc(-c2ccccc2)c1 | 3.724
- aminomethyl: NCCC(=O)Nc1cccc(-c2ccccc2)c1 | NCC[C]=O + [NH]c1cccc(-c2ccccc2)c1 | 3.731
- methylthio: CSCC(=O)Nc1cccc(-c2ccccc2)c1 | CSC[C]=O + [NH]c1cccc(-c2ccccc2)c1 | 3.733
- formyl: O=CCC(=O)Nc1cccc(-c2ccccc2)c1 | O=[C]CC=O + [NH]c1cccc(-c2ccccc2)c1 | 3.757
- methoxy: COCC(=O)Nc1cccc(-c2ccccc2)c1 | COC[C]=O + [NH]c1cccc(-c2ccccc2)c1 | 3.760
- ethynyl: C#CCC(=O)Nc1cccc(-c2ccccc2)c1 | C#CC[C]=O + [NH]c1cccc(-c2ccccc2)c1 | 3.773
- fluoro: O=C(CF)Nc1cccc(-c2ccccc2)c1 | O=[C]CF + [NH]c1cccc(-c2ccccc2)c1 | 3.791
- cyano: N#CCC(=O)Nc1cccc(-c2ccccc2)c1 | N#CC[C]=O + [NH]c1cccc(-c2ccccc2)c1 | 3.801